**Computed tautomeric equilibria (isolated molecules, 298.15 K, machine-learned potential, ±2 kJ/mol)**

tautomer A: tautomer B; ΔH (A to B) (kJ/mol); ΔG (A to B) (kJ/mol)
- Cc1nc2ccc(C(F)(F)F)cc2[nH]1: C=C1Nc2ccc(C(F)(F)F)cc2N1; 84.9; 83.1
- Cc1nc2ccc(C(F)(F)F)cc2[nH]1: Cc1nc2cc(C(F)(F)F)ccc2[nH]1; -0.1; 0.1
- Cc1nc2ccc(C3CC3)cc2[nH]1: Cc1nc2cc(C3CC3)ccc2[nH]1; 0.8; -0.1
- Cc1nc2ccc(C3CC3)cc2[nH]1: C=C1Nc2ccc(C3CC3)cc2N1; 86.8; 86.3
- Cc1nc2ccc(Cc3ccccc3)cc2[nH]1: Cc1nc2cc(Cc3ccccc3)ccc2[nH]1; -0.2; -0.2
- Cc1nc2ccc(Cc3ccccc3)cc2[nH]1: C=C1Nc2ccc(Cc3ccccc3)cc2N1; 85.6; 84.6
- Cc1nc2ccc(F)cc2[nH]1: C=C1Nc2ccc(F)cc2N1; 88.5; 88.6
- Cc1nc2ccc(F)cc2[nH]1: Cc1nc2cc(F)ccc2[nH]1; 0.5; 0.2
- Cc1nc2ccc(N(C)C)cc2[nH]1: Cc1nc2cc(N(C)C)ccc2[nH]1; 0.8; 0.5
- Cc1nc2ccc(N(C)C)cc2[nH]1: C=C1Nc2ccc(N(C)C)cc2N1; 89.6; 89.4
- Cc1nc2ccc(N)cc2[nH]1: Cc1nc2cc(N)ccc2[nH]1; 1.6; 0.9
- Cc1nc2ccc(N)cc2[nH]1: C=C1Nc2ccc(N)cc2N1; 89.1; 89.4
- Cc1nc2ccc(O)cc2[nH]1: C=c1nc2c([nH]1)=CCC(=O)C2; 135.4; 134.2
- Cc1nc2ccc(O)cc2[nH]1: C=C1Nc2ccc(O)cc2N1; 88.9; 89.2
- Cc1nc2ccc(O)cc2[nH]1: Cc1nc2c([nH]1)=CC(=O)CC=2; 79.0; 76.4
- Cc1nc2ccc(O)cc2[nH]1: C=C1NC2=CCC(=O)C=C2N1; 129.0; 126.1
- Cc1nc2ccc(S(C)(=O)=O)cc2[nH]1: C=C1Nc2ccc(S(C)(=O)=O)cc2N1; 84.2; 83.8
- Cc1nc2ccc(S(C)(=O)=O)cc2[nH]1: Cc1nc2cc(S(C)(=O)=O)ccc2[nH]1; 0.9; 1.2
- Cc1nc2ccc(S)cc2[nH]1: C=C1Nc2ccc(S)cc2N1; 86.3; 86.5
- Cc1nc2ccc(S)cc2[nH]1: CC1=NC2=CCC(S)=CC2=N1; 115.4; 117.9
- Cc1nc2ccc(S)cc2[nH]1: CC1=NC2=CC=C(S)CC2=N1; 123.3; 122.1
- Cc1nc2ccc(S)cc2[nH]1: Cc1nc2c([nH]1)C=CC(=S)C2; 85.6; 86.9
- Cc1nc2ccccc2[nH]1: C=C1Nc2ccccc2N1; 86.4; 86.4
- Clc1ccc2nc(Br)[nH]c2c1: Clc1ccc2[nH]c(Br)nc2c1; 0.5; 0.5
- Clc1ccc2nc(C3CC3)[nH]c2c1: Clc1ccc2[nH]c(C3CC3)nc2c1; 0.1; -0.2